**Ladder of single atoms of H, O and Si, Si6H4O6, computed**

Start (Å):
Si -0.00 -0.05 -0.02
O -0.03 1.16 0.02
Si -0.01 3.59 0.01
O 0.05 4.93 -0.04
H 0.05 6.11 -0.15
Si 0.01 7.21 -0.02
O 2.57 -0.01 0.00
H 2.65 1.25 -0.04
Si 2.45 2.50 -0.16
O 2.55 3.67 -0.09
H 2.57 4.79 -0.04
Si 2.56 6.13 -0.00
O 2.60 7.23 -0.06
H 1.22 1.36 0.04
Si 1.32 3.73 -0.01
O 1.24 6.08 -0.14

Relaxed: Si6H4O6
Energy released: 2212 kcal/mol, ±2%

Relaxed positions (Å):
Si (-1.01, 3.16, -0.26); O (0.73, 0.76, 1.54); Si (0.94, 1.84, 0.33); O (1.47, 3.49, 1.21); H (2.37, 3.59, -1.10); Si (1.10, 4.27, -0.32); O (-1.55, 2.77, -1.79); H (-0.95, 2.40, -2.44); Si (3.19, 2.04, -0.66); O (3.82, 2.67, 0.82); H (2.73, 7.98, 0.37); Si (1.75, 7.30, -0.49); O (0.93, 7.94, -1.58); H (1.46, 0.17, 1.76); Si (3.04, 3.53, 1.96); O (1.77, 5.76, -0.06)

---

**Pair of linked rings of single atoms of C and N, C12N12**

Start (Å):
C 2.71 0.10 -0.06
C 2.21 1.33 -0.02
C 1.36 2.18 -0.13
C -0.02 2.70 0.05
C -1.50 2.38 -0.02
C -2.26 1.34 -0.10
C -2.59 0.07 0.03
C -2.36 -1.39 0.05
C -1.31 -2.35 0.03
C 0.01 -2.55 -0.05
C 1.30 -2.26 -0.05
C 2.42 -1.35 -0.01
N 5.45 -0.04 0.03
N 5.00 0.04 1.26
N 4.08 0.07 2.28
N 2.75 0.04 2.65
N 1.43 -0.03 2.49
N 0.48 0.12 1.25
N 0.18 0.06 -0.03
N 0.64 0.04 -1.31
N 1.30 -0.02 -2.38
N 2.65 0.02 -2.59
N 4.13 -0.03 -2.25
N 4.97 0.02 -1.35

Relaxed: C12, 2 N3 and 3 N2 (nitrogen)
Energy released: 29.3 eV, ±2%

---

**Spring of single atoms of Mg, Mg25**

Start (Å):
Mg 3.10 0.01 0.00
Mg 2.48 1.88 0.43
Mg 0.76 2.93 0.78
Mg -1.10 2.78 1.32
Mg -2.58 1.71 1.71
Mg -2.97 -0.30 2.07
Mg -2.33 -2.10 2.52
Mg -0.57 -3.01 2.90
Mg 1.36 -2.73 3.36
Mg 2.64 -1.45 3.80
Mg 3.09 0.52 4.08
Mg 2.08 2.29 4.60
Mg 0.39 3.03 5.01
Mg -1.53 2.65 5.54
Mg -2.97 1.20 5.91
Mg -3.10 -0.87 6.32
Mg -1.85 -2.50 6.67
Mg -0.03 -3.09 7.03
Mg 1.80 -2.60 7.50
Mg 3.01 -0.92 7.85
Mg 3.00 1.07 8.35
Mg 1.68 2.56 8.93
Mg -0.25 3.05 9.15
Mg -2.12 2.37 9.77
Mg -3.20 0.69 10.15

Relaxed: Mg25
Energy released: 6389 kJ/mol, ±2%

Relaxed positions (Å):
Mg 1.43 0.28 4.86
Mg 4.08 0.34 2.81
Mg 1.20 0.72 1.80
Mg -1.85 0.88 2.00
Mg -2.99 3.16 3.90
Mg -4.67 0.80 3.47
Mg -3.29 -1.73 3.23
Mg -0.36 -1.68 3.11
Mg 2.41 -2.05 2.48
Mg 4.17 -1.96 4.87
Mg 4.89 0.83 5.63
Mg 2.98 2.78 4.21
Mg -0.01 2.85 3.68
Mg -1.63 3.06 6.62
Mg -4.31 1.85 6.29
Mg -4.44 -1.06 5.86
Mg -1.69 -2.54 5.83
Mg 0.05 -1.80 8.11
Mg 1.27 -2.73 5.47
Mg 2.85 -0.74 7.36
Mg 3.18 2.32 7.43
Mg 1.09 4.01 6.20
Mg 0.41 1.16 7.64
Mg -2.38 -0.01 7.87
Mg -1.55 0.46 5.03

Heated to 2200 K, 1.5 ps at each temperature: Mg20, Mg2 and 3 Mg